Geometry and vibrations of N=C/C=C/c1ccco1, C7H7NO, calculated (isolated molecules, Å, at the energy minimum)

Frequencies (harmonic, cm-1): 75, 105, 158, 180, 296, 367, 379, 566, 604, 666, 754, 769, 770, 823, 883, 898, 899, 950, 990, 1033, 1079, 1096, 1109, 1188, 1209, 1260, 1284, 1304, 1328, 1415, 1431, 1521, 1594, 1661, 1692, 3039, 3167, 3198, 3258, 3270, 3292, 3476
Zero-point energy: 78.7 kcal/mol
Entropy at 298.15 K (vibrations below 60 cm^-1 counted as 60): 370.2 J/(mol K)
Rotational constants (GHz): 7.021, 0.736, 0.666

16
N=C/C=C/c1ccco1 C7H7NO
O -0.065 0.795 1.437
C -0.639 0.578 0.219
C 1.679 -1.956 -1.397
C -1.895 2.072 1.315
C -0.840 1.702 2.083
H -0.513 -0.483 -1.631
H -2.415 1.368 -0.760
H -2.664 2.774 1.581
C -1.766 1.339 0.097
H 1.132 -2.050 -2.339
H 2.998 -3.196 -1.940
C 1.117 -1.038 -0.422
H 1.642 -0.928 0.517
N 2.753 -2.606 -1.149
H -0.515 1.978 3.069
C -0.010 -0.351 -0.680